Geometry, computed (gas phase, Å, at the energy minimum):

CS(=O)(=O)/C=C/[C@H](O)Br, C4H7BrO3S

Rotational constants (GHz): 2.230, 0.382, 0.359

16
CS(=O)(=O)/C=C/[C@H](O)Br C4H7BrO3S
Br -2.6317 2.2678 0.4968
C -0.1778 0.9146 0.6612
O 2.3906 -1.6037 -0.0518
C 0.8938 -1.2540 -2.1409
H 0.3525 -2.1638 -1.8964
S 1.5939 -0.5841 -0.6660
H 1.7346 -1.4794 -2.7935
C -1.3165 1.2187 1.5632
H -1.0358 1.9235 2.3428
H 0.2434 -0.5114 -2.5937
O 2.1630 0.6919 -0.9844
H 0.3651 1.7573 0.2546
H -2.5850 0.2950 2.6625
C 0.1899 -0.3261 0.3563
O -1.8824 0.0645 2.0500
H -0.2977 -1.2107 0.7394

CS(=O)(=O)/C=C\[C@H](O)Br, C4H7BrO3S

Rotational constants (GHz): 2.359, 0.468, 0.456

16
CS(=O)(=O)/C=C\[C@H](O)Br C4H7BrO3S
C 0.3822 0.3429 1.1621
S -1.1371 0.8710 0.4424
H 2.0036 -0.8917 1.4615
Br 0.5907 -3.4236 0.6637
H 0.6496 0.9648 2.0053
O -1.7317 1.7700 1.3810
C -0.6614 1.7854 -0.9876
H -0.0218 2.6071 -0.6786
C 1.1380 -0.7093 0.8351
H -1.5868 2.1640 -1.4168
H 1.9889 -1.9049 -0.6967
O -1.8842 -0.2814 -0.0005
H -0.7339 -1.2567 -0.9271
O 0.1483 -1.4512 -1.2922
C 1.0106 -1.7045 -0.2720
H -0.1551 1.1183 -1.6797

O/N=C(/CB(O)O)c1ccc(Cl)cc1, C8H9BClNO3

Rotational constants (GHz): 1.482, 0.250, 0.223

23
O/N=C(/CB(O)O)c1ccc(Cl)cc1 C8H9BClNO3
H -0.3164 1.5517 1.6766
H 1.1202 4.8550 1.0600
C 0.3311 -3.4720 0.3293
Cl 0.5979 -5.1619 0.5842
H -0.1972 -3.1093 2.3735
C 0.2800 1.6344 0.7608
O -0.1820 3.7839 -0.6424
C -0.0599 -2.6745 1.3950
B 0.3918 3.1830 0.4262
H 1.2669 1.2655 1.0481
H -0.6525 3.1142 -1.1623
C 0.5159 -2.9349 -0.9380
O 1.1129 3.9291 1.3117
H -0.5536 -0.6937 2.0158
C -0.1045 -0.7570 -0.0862
N -0.9646 1.2367 -1.2280
C -0.3037 0.7020 -0.2669
C 0.2881 -1.5815 -1.1429
C -0.2615 -1.3170 1.1826
H 0.4205 -1.1630 -2.1283
H 0.8292 -3.5721 -1.7513
O -1.5313 0.3089 -2.1100
H -2.0277 0.8726 -2.7076